Calculated conformers (isolated molecules, atoms numbered as in the SMILES, hydrogens last, from a machine-learned potential, ±0.1 kcal/mol)

O=C(COc1ccccc1)C(=O)C[C@@H]1CO1

conformer	shape	relative energy (kcal/mol)
1	O1-C2-C3-O4 -150°; C2-C3-O4-C5 61°; C3-O4-C5-C6 9°; O1-C2-C11-O12 -133°; C2-C11-C13-C14 148°	0.00
2	O1-C2-C3-O4 1°; C2-C3-O4-C5 77°; C3-O4-C5-C6 -2°; O1-C2-C11-O12 178°; C2-C11-C13-C14 -165°	0.46
3	O1-C2-C3-O4 0°; C2-C3-O4-C5 178°; C3-O4-C5-C6 2°; O1-C2-C11-O12 176°; C2-C11-C13-C14 -168°	0.66
4	O1-C2-C3-O4 0°; C2-C3-O4-C5 -180°; C3-O4-C5-C6 1°; O1-C2-C11-O12 -180°; C2-C11-C13-C14 -180°	0.78
5	O1-C2-C3-O4 -1°; C2-C3-O4-C5 -180°; C3-O4-C5-C6 -1°; O1-C2-C11-O12 -171°; C2-C11-C13-C14 65°	0.82

O=C(O)[C@@H](N[N+](=O)[O-])Oc1ccccc1

conformer	shape	relative energy (kcal/mol)
1	O1-C2-O3-H16 -2°; O1-C2-C4-N5 -26°; C2-C4-N5-N6 179°; C4-N5-N6-O7 -153°; C2-C4-O9-C10 98°	0.00
2	O1-C2-O3-H16 -1°; O1-C2-C4-N5 -16°; C2-C4-N5-N6 -63°; C4-N5-N6-O7 -25°; C2-C4-O9-C10 158°	0.75
3	O1-C2-O3-H16 -1°; O1-C2-C4-N5 155°; C2-C4-N5-N6 -54°; C4-N5-N6-O7 158°; C2-C4-O9-C10 153°	2.04

CC(=O)c1ncnnc1NC(=O)CN

conformer	shape	relative energy (kcal/mol)
1	C1-C2-C4-N5 -48°; N8-C9-N10-C11 142°; C9-N10-C11-O12 6°; N10-C11-C13-N14 -8°; C11-C13-N14-H22 -89°	0.00
2	C1-C2-C4-N5 0°; N8-C9-N10-C11 0°; C9-N10-C11-O12 -180°; N10-C11-C13-N14 -180°; C11-C13-N14-H22 -57°; hydrogen bond N10-H···O3 1.90 Å	1.73
3	C1-C2-C4-N5 -2°; N8-C9-N10-C11 4°; C9-N10-C11-O12 -175°; N10-C11-C13-N14 168°; C11-C13-N14-H22 149°; hydrogen bond N10-H···O3 1.90 Å	2.64
4	C1-C2-C4-N5 1°; N8-C9-N10-C11 -11°; C9-N10-C11-O12 -179°; N10-C11-C13-N14 78°; C11-C13-N14-H22 50°; hydrogen bond N10-H···O3 1.90 Å	2.91

CN(C)c1ccc2c(N(C)C)c[nH]c2c1

conformer	shape	relative energy (kcal/mol)
1	C1-N2-C4-C5 -25°; C7-C8-N9-C10 170°	0.00
2	C1-N2-C4-C5 131°; C7-C8-N9-C10 63°	0.72

CCNC(=O)COP(=O)(OC)OC

conformer	shape	relative energy (kcal/mol)
1	C1-C2-N3-C4 81°; C2-N3-C4-O5 3°; N3-C4-C6-O7 -40°; C4-C6-O7-P8 95°; C6-O7-P8-O9 -53°; hydrogen bond N3-H···O9 1.93 Å	0.00
2	C1-C2-N3-C4 78°; C2-N3-C4-O5 7°; N3-C4-C6-O7 86°; C4-C6-O7-P8 -71°; C6-O7-P8-O9 -24°; hydrogen bond N3-H···O9 2.14 Å	1.21
3	C1-C2-N3-C4 83°; C2-N3-C4-O5 3°; N3-C4-C6-O7 0°; C4-C6-O7-P8 -176°; C6-O7-P8-O9 -180°	1.44
4	C1-C2-N3-C4 83°; C2-N3-C4-O5 2°; N3-C4-C6-O7 69°; C4-C6-O7-P8 -92°; C6-O7-P8-O9 19°; hydrogen bond N3-H···O9 1.96 Å	1.85
5	C1-C2-N3-C4 85°; C2-N3-C4-O5 2°; N3-C4-C6-O7 12°; C4-C6-O7-P8 -159°; C6-O7-P8-O9 57°	2.57

O=C(N[C@@]12CCCS[C@@H]1CCCSC2)c1ncn[nH]1

conformer	shape	relative energy (kcal/mol)
1	O1-C2-N3-C4 5°; C2-N3-C4-C5 59°; O1-C2-C15-N16 -177°; N3 on C4 axial; C14 on C4 equatorial; C10 on C9 axial	0.00
2	O1-C2-N3-C4 -10°; C2-N3-C4-C5 71°; O1-C2-C15-N16 179°; N3 on C4 equatorial; C14 on C4 axial; C10 on C9 equatorial	3.94
3	O1-C2-N3-C4 -6°; C2-N3-C4-C5 -154°; O1-C2-C15-N16 179°; N3 on C4 axial; C14 on C4 equatorial; C10 on C9 axial; hydrogen bond N3-H···N16 2.29 Å	4.73
4	O1-C2-N3-C4 -9°; C2-N3-C4-C5 68°; O1-C2-C15-N16 179°	6.03
5	O1-C2-N3-C4 5°; C2-N3-C4-C5 59°; O1-C2-C15-N16 -176°	6.41